Bonds broken and formed (calculated, gas phase, 298.15 K, bond dissociation enthalpies in kJ/mol, machine-learned potential, ±3 kJ/mol):

CN(C)C(O)C=CC(=O)c1ccc(F)cc1 + hydrogen bromide (Br) -> CN(C)C(O)C=CC(=O)Br + fluorobenzene (Fc1ccccc1)
Broken: C-C in CN(C)C(O)C=CC(=O)c1ccc(F)cc1 412.6, Br-H in hydrogen bromide (Br) 364.7
Formed: C-Br in CN(C)C(O)C=CC(=O)Br 290.1, C-H in fluorobenzene (Fc1ccccc1) 475.6
ΔH = 777.3 - 765.7 = 11.6 kJ/mol